# Calculated reaction enthalpies from bond strengths (gas phase, 298.15 K, bond dissociation enthalpies in kcal/mol, ±0.4 kcal/mol)

O=NCCCF + O → O=NCCO + CF
Broken: C-C in O=NCCCF 90.6, O-H in O 118.6
Formed: C-O in O=NCCO 93.5, C-H in CF 101.0
ΔH = 209.2 - 194.5 = 14.7 kcal/mol